# Conformers, computed (gas phase, atoms numbered as in the SMILES, hydrogens last, from a machine-learned potential, ±0.4 kJ/mol)

## CCO[C@H]1CN[C@@H]2C[C@H]3CNCC[C@]321

conformer	shape	relative energy (kJ/mol)
1	C1-C2-O3-C4 -177°; C2-O3-C4-C5 86°	0.00
2	C1-C2-O3-C4 84°; C2-O3-C4-C5 88°	4.29
3	C1-C2-O3-C4 -71°; C2-O3-C4-C5 111°	6.85
4	C1-C2-O3-C4 -175°; C2-O3-C4-C5 -53°	6.93
5	C1-C2-O3-C4 178°; C2-O3-C4-C5 79°	7.74

## COc1cncc(C=O)c1

conformer	shape	relative energy (kJ/mol)
1	C1-O2-C3-C4 -180°; C6-C7-C8-O9 180°	0.00
2	C1-O2-C3-C4 0°; C6-C7-C8-O9 180°	4.63
3	C1-O2-C3-C4 -180°; C6-C7-C8-O9 1°	7.08

## c1ccc(Cc2ccc(C3CCC3)cc2)cc1

conformer	shape	relative energy (kJ/mol)
1	C3-C4-C5-C6 61°; C4-C5-C6-C7 -121°; C8-C9-C10-C11 -127°	0.00
2	C3-C4-C5-C6 -61°; C4-C5-C6-C7 -60°; C8-C9-C10-C11 125°	0.33
3	C3-C4-C5-C6 -164°; C4-C5-C6-C7 -98°; C8-C9-C10-C11 -52°	0.93
4	C3-C4-C5-C6 -67°; C4-C5-C6-C7 -66°; C8-C9-C10-C11 141°	1.10
5	C3-C4-C5-C6 -62°; C4-C5-C6-C7 137°; C8-C9-C10-C11 -124°	1.54

## CC(C)C/C=C/S

conformer	shape	relative energy (kJ/mol)
1	C1-C2-C4-C5 64°; C2-C4-C5-C6 -119°; C5-C6-S7-H19 0°	0.00
2	C1-C2-C4-C5 64°; C2-C4-C5-C6 -120°; C5-C6-S7-H19 -177°	1.23
3	C1-C2-C4-C5 -176°; C2-C4-C5-C6 112°; C5-C6-S7-H19 0°	1.92
4	C1-C2-C4-C5 61°; C2-C4-C5-C6 115°; C5-C6-S7-H19 1°	2.73
5	C1-C2-C4-C5 62°; C2-C4-C5-C6 112°; C5-C6-S7-H19 179°	3.17

## C#CC[C@H]1CCN=N1

conformer	shape	relative energy (kJ/mol)
1	C2-C3-C4-C5 65°	0.00
2	C2-C3-C4-C5 -53°	0.95
3	C2-C3-C4-C5 173°	6.37

## CC[C@H]1C[C@H]2COCCC[C@H]2[C@@H]1[C@H](O)c1cnncn1

conformer	shape	relative energy (kJ/mol)
1	C1-C2-C3-C4 62°; C11-C12-C13-O14 -173°; C12-C13-O14-H41 -79°; C12-C13-C15-C16 -99°; hydrogen bond O14-H···N20 2.25 Å	0.00
2	C1-C2-C3-C4 176°; C11-C12-C13-O14 69°; C12-C13-O14-H41 -98°; C12-C13-C15-C16 -85°; hydrogen bond O14-H···N20 2.09 Å	0.96
3	C1-C2-C3-C4 63°; C11-C12-C13-O14 66°; C12-C13-O14-H41 51°; C12-C13-C15-C16 97°	4.17
4	C1-C2-C3-C4 -67°; C11-C12-C13-O14 -57°; C12-C13-O14-H41 -119°; C12-C13-C15-C16 -63°; hydrogen bond O14-H···N20 2.01 Å	4.21
5	C1-C2-C3-C4 -58°; C11-C12-C13-O14 -176°; C12-C13-O14-H41 169°; C12-C13-C15-C16 76°	7.02